**Computed reaction thermochemistry (gas phase, 298.15 K, ±2 to 5 kJ/mol)**

reaction: heat of reaction (kJ/mol)
- CCc1conc1C(C)(C)C + ClCl → CC(C)(C)c1nocc1CCCl + Cl: -118.3
- CCc1conc1C(C)(C)C + C → CC + Cc1conc1C(C)(C)C: 9.7
- CCc1conc1C(C)(C)C + ClCl → CCc1c(C(C)(C)C)noc1Cl + Cl: -115.4
- CCc1conc1C(C)(C)C + O[N+](=O)[O-] → CCc1c(C(C)(C)C)noc1[N+](=O)[O-] + O: -97.6
- CCc1conn1 + O[N+](=O)[O-] → CCc1nnoc1[N+](=O)[O-] + O: -79.1
- CCc1conn1 + ClCl → CC(Cl)c1conn1 + Cl: -120.0
- CCc1conn1 + ClCl → CCc1nnoc1Cl + Cl: -104.6
- CCc1conn1 + ClCl → ClCCc1conn1 + Cl: -118.1
- CCc1csc(C(C)CC(F)(F)F)c1Cl + ClCl → CCc1c(Cl)sc(C(C)CC(F)(F)F)c1Cl + Cl: -107.6
- CCc1csc(C(C)CC(F)(F)F)c1Cl + O[N+](=O)[O-] → CCc1c([N+](=O)[O-])sc(C(C)CC(F)(F)F)c1Cl + O: -108.4
- CCc1csc(C(C)CC(F)(F)F)c1Cl + ClCl → CC(CC(F)(F)F)c1scc(CCCl)c1Cl + Cl: -118.6
- CCc1csc(C(C)CC(F)(F)F)c1Cl + C → CC(F)(F)F + CCc1csc(C(C)C)c1Cl: 2.9
- CCc1csc(Cl)c1Cl + O[N+](=O)[O-] → CCc1c([N+](=O)[O-])sc(Cl)c1Cl + O: -106.0
- CCc1csc(Cl)c1Cl + ClCl → CCc1c(Cl)sc(Cl)c1Cl + Cl: -106.5
- CCc1csc(Cl)c1Cl + C → CC + Cc1csc(Cl)c1Cl: 10.7
- CCc1csc(Cl)c1Cl + ClCl → ClCCc1csc(Cl)c1Cl + Cl: -118.9
- CCc1n[nH]c2c1C(CCCC1NCCS1)CO2 + C → CCCC1NCCS1 + CCc1n[nH]c2c1C(C)CO2: 13.9
- CCc1n[nH]c2c1C(CCCC1NCCS1)CO2 + ClCl → CC(Cl)c1n[nH]c2c1C(CCCC1NCCS1)CO2 + Cl: -130.0
- CCc1n[nH]c2c1C(CCCC1NCCS1)CO2 + ClCl → CCc1n[nH]c2c1C(CCCC1NCCS1)C(Cl)O2 + Cl: -128.9
- CCc1n[nH]c2c1C(CCCC1NCCS1)CO2 + OO → CCc1n[nH]c2c1C(CCCC1NCCS1=O)CO2 + O: -220.1
- CCc1n[nH]cc1C=O + CO → CCc1n[nH]cc1C(O)OC: -30.7
- CCc1n[nH]cc1C=O + ClCl → CC(Cl)c1n[nH]cc1C=O + Cl: -118.1
- CCc1n[nH]cc1C=O + OO → CCc1n[nH]cc1C(=O)O + O: -367.8
- CCc1n[nH]cc1C=O + [H][H] → CCc1n[nH]cc1CO: -53.5
- CCc1nc(C=O)n[nH]1 + ClCl → CC(Cl)c1nc(C=O)n[nH]1 + Cl: -122.0
- CCc1nc(C=O)n[nH]1 + OO → CCc1nc(C(=O)O)n[nH]1 + O: -360.6
- CCc1nc(C=O)n[nH]1 + O → CCc1nc(C(O)O)n[nH]1: -30.4
- CCc1nc(C=O)n[nH]1 + NO → CCc1nc(C=NO)n[nH]1 + O: -63.0
- CCc1nc(F)nn1C + C → CC + Cc1nc(F)nn1C: 9.9
- CCc1nc(F)nn1C + ClCl → CCc1nc(F)nn1CCl + Cl: -112.4
- CCc1nc(F)nn1C + ClCl → Cn1nc(F)nc1CCCl + Cl: -119.7
- CCc1nc(NCS(N)(=O)=O)cc(C(C)=O)c1N[Si](C)(C)C + O → CCc1nc(NCS(N)(=O)=O)cc(C(C)(O)O)c1N[Si](C)(C)C: -15.5
- CCc1nc(NCS(N)(=O)=O)cc(C(C)=O)c1N[Si](C)(C)C + ClCl → CCc1nc(NCS(N)(=O)=O)c(Cl)c(C(C)=O)c1N[Si](C)(C)C + Cl: -112.7
- CCc1nc(NCS(N)(=O)=O)cc(C(C)=O)c1N[Si](C)(C)C + [H][H] → CCc1nc(NCS(N)(=O)=O)cc(C(C)O)c1N[Si](C)(C)C: -46.1
- CCc1nc(NCS(N)(=O)=O)cc(C(C)=O)c1N[Si](C)(C)C + CN → CCc1nc(NCS(N)(=O)=O)cc(C(C)=NC)c1N[Si](C)(C)C + O: 0.0
- CCc1nc(OC2c3n[nH]nc3C2C=NO)ns1 + ClCl → CC(Cl)c1nc(OC2c3n[nH]nc3C2C=NO)ns1 + Cl: -116.2
- CCc1nc(OC2c3n[nH]nc3C2C=NO)ns1 + C → C=NO + CCc1nc(OC2c3n[nH]nc3C2C)ns1: 19.5
- CCc1nc(OC2c3n[nH]nc3C2C=NO)ns1 + ClCl → CCc1nc(OC2(Cl)c3n[nH]nc3C2C=NO)ns1 + Cl: -111.4
- CCc1nc(OC2c3n[nH]nc3C2C=NO)ns1 + [H][H] → CCc1nc(OC2c3n[nH]nc3C2CNO)ns1: -66.5
- CCc1nc2cc(OC(F)(F)F)c(C#N)cc2[nH]1 + ClCl → CC(Cl)c1nc2cc(OC(F)(F)F)c(C#N)cc2[nH]1 + Cl: -121.6
- CCc1nc2cc(OC(F)(F)F)c(C#N)cc2[nH]1 + C → CC + Cc1nc2cc(OC(F)(F)F)c(C#N)cc2[nH]1: 14.0
- CCc1nc2cc(OC(F)(F)F)c(C#N)cc2[nH]1 + O → CCc1nc2cc(OC(F)(F)F)c(C(N)=O)cc2[nH]1: -80.2
- CCc1nc2cc(OC(F)(F)F)c(C#N)cc2[nH]1 + O[N+](=O)[O-] → CCc1nc2c([N+](=O)[O-])c(OC(F)(F)F)c(C#N)cc2[nH]1 + O: -76.8
- CCc1nc[nH]n1 + ClCl → ClCCc1nc[nH]n1 + Cl: -119.2
- CCc1nc[nH]n1 + O[N+](=O)[O-] → CCc1n[nH]c([N+](=O)[O-])n1 + O: -95.5
- CCc1nc[nH]n1 + ClCl → CC(Cl)c1nc[nH]n1 + Cl: -119.4